Relaxed molecules, calculated positions (Å). Atoms in the order of the SMILES, hydrogens last

atom x y z
C1 0.575 1.622 -1.717
S2 0.516 0.280 -2.863
O3 1.334 0.638 -3.983
O4 -0.857 -0.094 -3.054
C5 1.339 -1.091 -2.057
C6 0.433 -1.887 -1.128
Cl7 1.331 -3.367 -0.641
C8 -0.013 -1.119 0.084
C9 0.904 -0.708 1.052
C10 0.492 0.074 2.120
C11 -0.846 0.444 2.226
C12 -1.281 1.342 3.347
F13 -2.555 1.133 3.690
F14 -0.536 1.169 4.443
F15 -1.176 2.634 3.005
C16 -1.770 0.029 1.276
C17 -1.350 -0.755 0.206
H18 0.109 2.454 -2.241
H19 1.613 1.853 -1.496
H20 0.016 1.375 -0.820
H21 1.666 -1.710 -2.892
H22 2.220 -0.708 -1.544
H23 -0.433 -2.232 -1.684
H24 1.939 -1.013 0.977
H25 1.200 0.390 2.871
H26 -2.809 0.310 1.370
H27 -2.059 -1.063 -0.549

Bonds of each atom but hydrogen, with their lengths:
C1: S2 1.766, H18 1.088, H19 1.086, H20 1.085
S2: C1 1.766, O3 1.432, O4 1.436, C5 1.791
O3: S2 1.432
O4: S2 1.436
C5: S2 1.791, C6 1.522, H21 1.090, H22 1.089
C6: C5 1.522, Cl7 1.798, C8 1.503, H23 1.085
Cl7: C6 1.798
C8: C6 1.503, C9 1.395, C17 1.391
C9: C8 1.395, C10 1.386, H24 1.082
C10: C9 1.386, C11 1.392, H25 1.079
C11: C10 1.392, C12 1.501, C16 1.389
C12: C11 1.501, F13 1.336, F14 1.336, F15 1.341
F13: C12 1.336
F14: C12 1.336
F15: C12 1.341
C16: C11 1.389, C17 1.391, H26 1.080
C17: C8 1.391, C16 1.391, H27 1.081

Double bonds: S2=O3, S2=O4
Aromatic bonds: C8:C9, C8:C17, C9:C10, C10:C11, C11:C16, C16:C17

SMILES: CS(=O)(=O)C[C@@H](Cl)c1ccc(C(F)(F)F)cc1


atom x y z
O1 5.739 0.545 -0.308
N2 5.183 -0.527 -0.115
O3 5.760 -1.593 0.043
C4 3.718 -0.534 -0.069
C5 3.060 -1.729 0.167
C6 1.674 -1.720 0.208
C7 0.945 -0.539 0.018
C8 -0.513 -0.598 0.081
C9 -1.362 0.442 -0.013
C10 -2.800 0.287 0.065
C11 -3.676 1.306 -0.027
Si12 -5.509 1.067 0.091
C13 1.651 0.648 -0.225
C14 3.034 0.658 -0.268
H15 3.627 -2.634 0.313
H16 1.141 -2.644 0.393
H17 -0.936 -1.588 0.222
H18 -0.989 1.451 -0.148
H19 -3.166 -0.725 0.209
H20 -3.267 2.304 -0.171
H21 -6.182 1.523 -1.142
H22 -6.064 1.836 1.222
H23 -5.775 -0.371 0.293
H24 1.118 1.573 -0.386
H25 3.587 1.565 -0.453

Bonds of each atom but hydrogen, with their lengths:
O1: N2 1.223
N2: O1 1.223, O3 1.222, C4 1.466
O3: N2 1.222
C4: N2 1.466, C5 1.384, C14 1.389
C5: C4 1.384, C6 1.387, H15 1.078
C6: C5 1.387, C7 1.401, H16 1.083
C7: C6 1.401, C8 1.461, C13 1.402
C8: C7 1.461, C9 1.346, H17 1.086
C9: C8 1.346, C10 1.448, H18 1.084
C10: C9 1.448, C11 1.347, H19 1.086
C11: C10 1.347, Si12 1.852, H20 1.088
Si12: C11 1.852, H21 1.477, H22 1.476, H23 1.476
C13: C7 1.402, C14 1.384, H24 1.080
C14: C4 1.389, C13 1.384, H25 1.078

Double bonds: O1=N2, C8=C9, C10=C11
Aromatic bonds: C4:C5, C4:C14, C5:C6, C6:C7, C7:C13, C13:C14

SMILES: O=[N+]([O-])c1ccc(/C=C/C=C/[SiH3])cc1